## Computed reaction enthalpies from bond strengths (isolated molecules, 298.15 K, bond dissociation enthalpies in kcal/mol, machine-learned potential, ±0.5 kcal/mol)

COCC(N)CN(C)C + hydrogen chloride (Cl) -> COCCl + CN(C)CCN
Broken: C-C in COCC(N)CN(C)C 78.7, Cl-H in hydrogen chloride (Cl) 103.0
Formed: C-Cl in COCCl 83.4, C-H in CN(C)CCN 90.4
ΔH = 181.7 - 173.8 = 7.9 kcal/mol